Geometry, computed (isolated molecules, Å, at the energy minimum)

C1C[C@@H](CN[C@@H]2CCNCN2)[C@H]2CCS[C@@H]3CCCC[C@H]3[C@H]2C1, C19H35N3S

58
C19H35N3S
C 0.359 -3.320 0.177
C -0.337 -2.734 1.401
C -0.804 -1.299 1.157
C -1.576 -0.786 2.376
N -2.013 0.606 2.338
C -2.868 0.967 1.230
C -2.997 2.484 1.149
C -4.040 2.860 0.097
N -5.317 2.180 0.289
C -5.123 0.743 0.419
N -4.155 0.308 1.415
C 0.366 -0.395 0.723
C 1.328 -0.118 1.879
C 2.519 0.769 1.541
S 3.906 -0.100 0.778
C 3.452 -0.254 -0.983
C 4.310 0.704 -1.810
C 4.108 0.490 -3.304
C 2.638 0.646 -3.664
C 1.774 -0.282 -2.822
C 1.964 -0.084 -1.309
C 0.983 -1.002 -0.551
C 1.495 -2.422 -0.306
H 0.737 -4.319 0.401
H -0.373 -3.431 -0.628
H -1.197 -3.350 1.674
H 0.344 -2.758 2.257
H -1.502 -1.333 0.311
H -0.970 -0.911 3.275
H -2.462 -1.407 2.504
H -1.215 1.228 2.356
H -2.488 0.612 0.257
H -2.030 2.932 0.903
H -3.300 2.856 2.132
H -3.671 2.586 -0.895
H -4.210 3.936 0.088
H -5.764 2.534 1.127
H -6.082 0.278 0.638
H -4.783 0.374 -0.552
H -4.482 0.535 2.349
H -0.056 0.575 0.426
H 1.709 -1.049 2.304
H 0.767 0.374 2.679
H 2.954 1.166 2.459
H 2.230 1.628 0.934
H 3.739 -1.278 -1.239
H 4.043 1.731 -1.540
H 5.357 0.571 -1.537
H 4.441 -0.518 -3.571
H 4.722 1.189 -3.872
H 2.334 1.682 -3.484
H 2.476 0.447 -4.724
H 2.005 -1.323 -3.073
H 0.720 -0.128 -3.061
H 1.692 0.956 -1.091
H 0.125 -1.109 -1.228
H 2.300 -2.407 0.431
H 1.916 -2.830 -1.229

Rotational constants (GHz): 0.369, 0.127, 0.116

CS[C@@H]1C[C@@H]1/C=C/c1ccco1, C10H12OS

24
C10H12OS
C 2.297 -1.877 -0.970
S 2.940 -1.182 0.563
C 2.868 0.540 0.160
C 2.509 1.496 1.257
C 1.543 1.288 0.116
C 0.270 0.592 0.344
C -0.861 0.905 -0.304
C -2.125 0.233 -0.118
C -3.350 0.425 -0.685
C -4.220 -0.556 -0.117
C -3.462 -1.268 0.751
O -2.183 -0.804 0.765
H 2.939 -1.621 -1.810
H 1.284 -1.523 -1.151
H 2.285 -2.958 -0.849
H 3.612 0.874 -0.551
H 3.043 2.431 1.313
H 2.230 1.061 2.206
H 1.506 2.079 -0.622
H 0.268 -0.214 1.068
H -0.869 1.710 -1.029
H -3.594 1.175 -1.417
H -5.264 -0.710 -0.324
H -3.667 -2.095 1.404

Rotational constants (GHz): 1.720, 0.374, 0.338

CS[C@@H]1C[C@@H]1/C=C\c1ccco1, C10H12OS

24
C10H12OS
C 2.085 -1.012 -1.261
S 2.944 0.363 -0.474
C 1.631 1.549 -0.436
C 1.599 2.510 0.715
C 0.531 1.459 0.615
C 0.498 0.348 1.584
C -0.402 -0.650 1.578
C -1.433 -0.866 0.588
C -1.684 -0.410 -0.677
C -2.866 -1.074 -1.123
C -3.247 -1.886 -0.107
O -2.390 -1.779 0.938
H 1.236 -1.327 -0.658
H 1.754 -0.738 -2.260
H 2.799 -1.829 -1.337
H 1.334 1.938 -1.402
H 2.345 2.366 1.484
H 1.338 3.536 0.510
H -0.438 1.791 0.266
H 1.246 0.348 2.366
H -0.373 -1.388 2.369
H -1.082 0.287 -1.231
H -3.361 -0.965 -2.071
H -4.064 -2.571 0.023

Rotational constants (GHz): 1.586, 0.460, 0.425